**Bond strengths, calculated (isolated molecules, 298.15 K, from a machine-learned potential, ±0.4 kcal/mol)**

**C#CCS(C)(=O)=O**

| bond | radicals formed | bond dissociation enthalpy (kcal/mol) |
| --- | --- | --- |
| C-C | [C]#C + [CH2]S(C)(=O)=O | 125.5 |
| C-S | C#C[CH2] + C[S](=O)=O | 58.5 |
| C-S | C#CC[S](=O)=O + [CH3] | 73.0 |
| C-H | [C]#CCS(C)(=O)=O + [H] | 134.1 |
| C-H | C#C[CH]S(C)(=O)=O + [H] | 91.5 |
| C-H | C#CCS([CH2])(=O)=O + [H] | 104.8 |

**C#CCS(C)=O**

| bond | radicals formed | bond dissociation enthalpy (kcal/mol) |
| --- | --- | --- |
| C-C | [C]#C + [CH2]S(C)=O | 124.2 |
| C-S | C#C[CH2] + C[S]=O | 42.3 |
| C-S | C#CC[S]=O + [CH3] | 55.4 |
| C-H | [C]#CCS(C)=O + [H] | 133.8 |
| C-H | C#C[CH]S(C)=O + [H] | 90.4 |
| C-H | C#CCS([CH2])=O + [H] | 101.7 |

**C#CC[Si](C)(C)C**

| bond | radicals formed | bond dissociation enthalpy (kcal/mol) |
| --- | --- | --- |
| C-C | [C]#C + [CH2][Si](C)(C)C | 125.4 |
| C-Si | C#C[CH2] + C[Si](C)C | 82.3 |
| C-Si | C#CC[Si](C)C + [CH3] | 93.1 |
| C-H | [C]#CC[Si](C)(C)C + [H] | 130.6 |
| C-H | C#C[CH][Si](C)(C)C + [H] | 88.7 |
| C-H | C#CC[Si]([CH2])(C)C + [H] | 101.2 |